Bond strengths of C=CCC1COC1=O (calculated, isolated molecules, 298.15 K, ±0.5 kcal/mol)

bond: radicals formed; bond dissociation enthalpy (kcal/mol)
C-C: [CH]=C + [CH2]C1COC1=O; 100.5
C-C: [CH2]C=C + O=C1[CH]CO1; 75.5
C-H: [CH]=CCC1COC1=O + [H]; 110.7
C-H: C=[C]CC1COC1=O + [H]; 108.4
C-H: C=C[CH]C1COC1=O + [H]; 86.1
C-H: C=CC[C]1COC1=O + [H]; 96.9
C-H: C=CCC1[CH]OC1=O + [H]; 101.9